Enthalpies of homolysis (computed, gas phase, 298.15 K, some bonds left out, ±0.5 kcal/mol)

FC(F)(F)c1nnc[nH]1:

bond: radicals formed; enthalpy of homolysis (kcal/mol)
- N-H: FC(F)(F)C1=NN=C[N]1 + hydrogen atom ([H]); 105.7
- C-C: F[C](F)F + [c]1nnc[nH]1; 111.8
- C-H: FC(F)(F)c1nn[c][nH]1 + hydrogen atom ([H]); 119.6
- C-F: fluorine atom ([F]) + F[C](F)c1nnc[nH]1; 119.9

FC(F)(F)c1nncn1COc1nc(COC2NCCN2)no1:

- C-O: [CH2]n1cnnc1C(F)(F)F + [O]c1nc(COC2NCCN2)no1; 62.7
- C-O: [CH2]c1noc(OCn2cnnc2C(F)(F)F)n1 + [O]C1NCCN1; 75.8
- C-H: FC(F)(F)c1nncn1COc1nc([CH]OC2NCCN2)no1 + hydrogen atom ([H]); 87.5
- C-O: [O]Cc1noc(OCn2cnnc2C(F)(F)F)n1 + [CH]1NCCN1; 91.5
- C-N: FC(F)(F)C1=NN=C[N]1 + [CH2]Oc1nc(COC2NCCN2)no1; 92.0
- C-H: FC(F)(F)c1nncn1COc1nc(COC2N[CH]CN2)no1 + hydrogen atom ([H]); 93.2
- C-H: FC(F)(F)c1nncn1COc1nc(CO[C]2NCCN2)no1 + hydrogen atom ([H]); 94.9
- N-H: FC(F)(F)c1nncn1COc1nc(COC2[N]CCN2)no1 + hydrogen atom ([H]); 96.8
- C-H: FC(F)(F)c1nncn1[CH]Oc1nc(COC2NCCN2)no1 + hydrogen atom ([H]); 103.0
- C-C: FC(F)(F)c1nncn1COc1n[c]no1 + [CH2]OC1NCCN1; 109.7
- C-C: F[C](F)F + [c]1nncn1COc1nc(COC2NCCN2)no1; 111.3
- C-O: [O]Cn1cnnc1C(F)(F)F + [c]1nc(COC2NCCN2)no1; 113.9
- C-H: FC(F)(F)c1nn[c]n1COc1nc(COC2NCCN2)no1 + hydrogen atom ([H]); 119.6
- C-F: fluorine atom ([F]) + F[C](F)c1nncn1COc1nc(COC2NCCN2)no1; 120.1

FC(F)(F)c1nnco1:

- C-C: F[C](F)F + [c]1nnco1; 111.3
- C-F: fluorine atom ([F]) + F[C](F)c1nnco1; 118.9
- C-H: FC(F)(F)c1nn[c]o1 + hydrogen atom ([H]); 122.1

FC(F)(F)c1nnn[nH]1:

- C-C: F[C](F)F + [c]1nnn[nH]1; 111.8
- N-H: FC(F)(F)C1=NN=N[N]1 + hydrogen atom ([H]); 114.3
- C-F: fluorine atom ([F]) + F[C](F)c1nnn[nH]1; 119.8

FC(F)(F)c1nnsn1:

- C-C: F[C](F)F + [c]1nnsn1; 107.3
- C-F: fluorine atom ([F]) + F[C](F)c1nnsn1; 118.0

FC(F)(F)c1nsc(CCCc2ccccc2)n1:

- C-C: [CH2]Cc1nc(C(F)(F)F)ns1 + benzyl radical ([CH2]c1ccccc1); 80.4
- C-C: [CH2]c1nc(C(F)(F)F)ns1 + [CH2]Cc1ccccc1; 81.9
- C-H: FC(F)(F)c1nsc(CC[CH]c2ccccc2)n1 + hydrogen atom ([H]); 87.8
- C-H: FC(F)(F)c1nsc([CH]CCc2ccccc2)n1 + hydrogen atom ([H]); 88.5
- C-H: FC(F)(F)c1nsc(C[CH]Cc2ccccc2)n1 + hydrogen atom ([H]); 99.4
- C-C: [CH2]CCc1nc(C(F)(F)F)ns1 + phenyl radical ([c]1ccccc1); 104.7
- C-C: F[C](F)F + [c]1nsc(CCCc2ccccc2)n1; 107.6
- C-C: FC(F)(F)c1n[c]sn1 + [CH2]CCc1ccccc1; 109.6
- C-H: FC(F)(F)c1nsc(CCCc2[c]cccc2)n1 + hydrogen atom ([H]); 112.7
- C-H: FC(F)(F)c1nsc(CCCc2c[c]ccc2)n1 + hydrogen atom ([H]); 113.1
- C-H: FC(F)(F)c1nsc(CCCc2cc[c]cc2)n1 + hydrogen atom ([H]); 113.2
- C-F: fluorine atom ([F]) + F[C](F)c1nsc(CCCc2ccccc2)n1; 119.9

FC(F)(F)c1onnc1C=Nc1ccoc1:

- C-N: [N]=Cc1nnoc1C(F)(F)F + [c]1ccoc1; 99.0
- C-H: FC(F)(F)c1onnc1[C]=Nc1ccoc1 + hydrogen atom ([H]); 99.1
- C-C: FC(F)(F)c1[c]nno1 + [CH]=Nc1ccoc1; 113.2
- C-F: fluorine atom ([F]) + F[C](F)c1onnc1C=Nc1ccoc1; 114.0
- C-H: FC(F)(F)c1onnc1C=Nc1[c]occ1 + hydrogen atom ([H]); 119.6
- C-H: FC(F)(F)c1onnc1C=Nc1c[c]oc1 + hydrogen atom ([H]); 120.2
- C-H: FC(F)(F)c1onnc1C=Nc1[c]coc1 + hydrogen atom ([H]); 121.4